Computed effects of one substituent (isolated molecules, 298.15 K, from a machine-learned potential, ±0.5 kcal/mol)

**Bond dissociation enthalpy**

substituent	molecule	product	bond dissociation enthalpy (kcal/mol)
H	CC(=O)NCCO	CC([NH])=O + [CH2]CO	97.9
hydroxymethyl	O=C(CCO)NCCO	[NH]C(=O)CCO + [CH2]CO	98.7
tert-butyl	CC(C)(C)CC(=O)NCCO	CC(C)(C)CC([NH])=O + [CH2]CO	98.8
hydroxy	O=C(CO)NCCO	[NH]C(=O)CO + [CH2]CO	98.8
methylthio	CSCC(=O)NCCO	CSCC([NH])=O + [CH2]CO	99.7
benzyl	O=C(CCc1ccccc1)NCCO	[NH]C(=O)CCc1ccccc1 + [CH2]CO	100.7
peroxycarboxy	O=C(CC(=O)OO)NCCO	[NH]C(=O)CC(=O)OO + [CH2]CO	100.8
acetamido	CC(=O)NCC(=O)NCCO	CC(=O)NCC([NH])=O + [CH2]CO	100.8

**Deprotonation enthalpy**

substituent	molecule	product	deprotonation enthalpy (kcal/mol)
cyano	N#CN(CO)C(=O)O	N#CN(CO)C(=O)[O-]	316.1
nitro	O=C(O)N(CO)[N+](=O)[O-]	O=C([O-])N(CO)[N+](=O)[O-]	320.1
difluoromethyl	O=C(O)N(CO)C(F)F	O=C([O-])N(CO)C(F)F	324.0
2-furyl	O=C(O)N(CO)c1ccco1	O=C([O-])N(CO)c1ccco1	329.2
dimethylphosphino	CP(C)N(CO)C(=O)O	CP(C)N(CO)C(=O)[O-]	330.6
phenyl	O=C(O)N(CO)c1ccccc1	O=C([O-])N(CO)c1ccccc1	331.2
H	O=C(O)NCO	O=C([O-])NCO	338.7

**Proton affinity**

substituent	molecule	product	proton affinity (kcal/mol)
methylsulfonyl	CC#Cc1cc(S(C)(=O)=O)no1	CC#Cc1cc(S(C)(=O)=O)[nH+]o1	202.0
bromo	CC#Cc1cc(Br)no1	CC#Cc1cc(Br)[nH+]o1	205.8
H	CC#Cc1ccno1	CC#Cc1cc[nH+]o1	208.2
mercapto	CC#Cc1cc(S)no1	CC#Cc1cc(S)[nH+]o1	209.4
4-(trifluoromethyl)phenyl	CC#Cc1cc(-c2ccc(C(F)(F)F)cc2)no1	CC#Cc1cc(-c2ccc(C(F)(F)F)cc2)[nH+]o1	210.7
ethyl	CC#Cc1cc(CC)no1	CC#Cc1cc(CC)[nH+]o1	214.8
4-methylphenyl	CC#Cc1cc(-c2ccc(C)cc2)no1	CC#Cc1cc(-c2ccc(C)cc2)[nH+]o1	218.2
4-aminophenyl	CC#Cc1cc(-c2ccc(N)cc2)no1	CC#Cc1cc(-c2ccc(N)cc2)[nH+]o1	223.0